# Calculated electron affinities of radicals (gas phase, 298.15 K, machine-learned potential, ±0.5 kcal/mol)

radical	anion	electron affinity (kcal/mol)
[CH2]S(=O)(=O)c1ccccc1C(C)C	[CH2-]S(=O)(=O)c1ccccc1C(C)C	55.7
CC(C)c1ccccc1[S]	CC(C)c1ccccc1[S-]	55.9